# Calculated isomers of C12H11BrN2S2 (gas phase, 298.15 K, from a machine-learned potential, ±0.7 kcal/mol)

| isomer | ΔH relative to the lowest isomer listed (kcal/mol) |
| --- | --- |
| C=Cc1c(Cc2nsc(Br)n2)cccc1SC | 7.9 |
| NCc1ccc(Sc2cncc(S)c2)cc1Br | 0.0 |